# Electron affinities of radicals, calculated (gas phase, 298.15 K, ±2 kJ/mol)

radical	anion	electron affinity (kJ/mol)
O=C[CH]C(=O)OC(=O)C[SiH3]	O=C[CH-]C(=O)OC(=O)C[SiH3]	345
O=CCC(=O)OC(=O)[CH][SiH3]	O=CCC(=O)OC(=O)[CH-][SiH3]	313
O=C[CH]C(=O)OC(=O)Cc1ccc([N+](=O)[O-])cc1	O=C[CH-]C(=O)OC(=O)Cc1ccc([N+](=O)[O-])cc1	364
O=CCC(=O)OC(=O)[CH]c1ccc([N+](=O)[O-])cc1	O=CCC(=O)OC(=O)[CH-]c1ccc([N+](=O)[O-])cc1	328
[C]#CCC(=O)OC(C)C	[C-]#CCC(=O)OC(C)C	303
C#C[CH]C(=O)OC(C)C	C#C[CH-]C(=O)OC(C)C	196
[C]#CCC(=O)OC(C)Cc1ccncc1	[C-]#CCC(=O)OC(C)Cc1ccncc1	339
C#C[CH]C(=O)OC(C)Cc1ccncc1	C#C[CH-]C(=O)OC(C)Cc1ccncc1	225
[C]#CCC(C)OC(=O)CC=O	[C-]#CCC(C)OC(=O)CC=O	322
C#CCC(C)OC(=O)[CH]C=O	C#CCC(C)OC(=O)[CH-]C=O	288
[C]#CCC(C)OC(=O)COC(C)=O	[C-]#CCC(C)OC(=O)COC(C)=O	308
C#CCC(C)OC(=O)[CH]OC(C)=O	C#CCC(C)OC(=O)[CH-]OC(C)=O	189
C#CCC(C)OC(=O)COC([CH2])=O	C#CCC(C)OC(=O)COC([CH2-])=O	202